**Conformers of C#CCC(=C)C (computed, isolated molecules, atoms numbered as in the SMILES, hydrogens last, ±0.4 kJ/mol)**

conformer: shape, energy above the lowest (kJ/mol)
1: C2-C3-C4-C5 0°, 0.00
2: C2-C3-C4-C5 121°, 1.08